## Computed heats of reaction (isolated molecules, 298.15 K, from a machine-learned potential, ±0.9 kcal/mol)

reaction: type; heat of reaction (kcal/mol); Gibbs energy of reaction (kcal/mol); log10 K
Sc1ccc(-c2cccs2)s1 + ClCl → Sc1ccc(-c2cc(Cl)cs2)s1 + Cl: chlorination of the aromatic ring; -27.3; -26.9; 19.7
Sc1ccc(-c2cccs2)s1 + O[N+](=O)[O-] → O=[N+]([O-])c1ccsc1-c1ccc(S)s1 + O: nitration of the aromatic ring with nitric acid; -25.1; -23.4; 17.2
Sc1ccc(-c2cccs2)s1 + ClCl → Sc1ccc(-c2sccc2Cl)s1 + Cl: chlorination of the aromatic ring; -27.0; -26.3; 19.3
Sc1ccc(-c2cccs2)s1 + O[N+](=O)[O-] → O=[N+]([O-])c1cc(S)sc1-c1cccs1 + O: nitration of the aromatic ring with nitric acid; -24.8; -23.2; 17.0
COc1ccc(CC(N)c2ccccc2)cc1 + ClCl → COc1ccc(CC(N)c2ccccc2)c(Cl)c1 + Cl: chlorination of the aromatic ring; -30.1; -29.1; 21.3
COc1ccc(CC(N)c2ccccc2)cc1 + O[N+](=O)[O-] → COc1ccc(CC(N)c2ccccc2[N+](=O)[O-])cc1 + O: nitration of the aromatic ring with nitric acid; -28.7; -26.6; 19.5
COc1ccc(CC(N)c2ccccc2)cc1 + ClCl → COc1ccc(C(Cl)C(N)c2ccccc2)cc1 + Cl: chlorination of a saturated carbon; -29.6; -28.5; 20.9
COc1ccc(CC(N)c2ccccc2)cc1 + O[N+](=O)[O-] → COc1ccc(CC(N)c2ccccc2)c([N+](=O)[O-])c1 + O: nitration of the aromatic ring with nitric acid; -29.4; -26.8; 19.6
COc1ccc(CC(N)c2ccccc2)cc1 + C → CCc1ccc(OC)cc1 + NCc1ccccc1: exchange of groups with methane; 7.9; 4.3; -3.2
COc1ccc(CC(N)c2ccccc2)cc1 + C → CC(N)c1ccccc1 + COc1ccc(C)cc1: exchange of groups with methane; 4.5; 1.0; -0.7
COc1ccc(CC(N)c2ccccc2)cc1 + ClCl → COc1ccc(CC(N)c2cccc(Cl)c2)cc1 + Cl: chlorination of the aromatic ring; -29.8; -29.0; 21.3
COc1ccc(CC(N)c2ccccc2)cc1 + ClCl → COc1ccc(CC(N)(Cl)c2ccccc2)cc1 + Cl: chlorination of a saturated carbon; -34.5; -33.2; 24.3